## Bond dissociation enthalpies (computed, gas phase, 298.15 K, ±2 kJ/mol)

### CCCC(C)Cl

{"bond": "C-C", "radicals_formed": "[CH3] (methyl radical) + [CH2]CC(C)Cl", "bond_dissociation_enthalpy_kj_per_mol": 375}
{"bond": "C-C", "radicals_formed": "[CH2]C (ethyl radical) + [CH2]C(C)Cl", "bond_dissociation_enthalpy_kj_per_mol": 371}
{"bond": "C-C", "radicals_formed": "[CH2]CC + C[CH]Cl", "bond_dissociation_enthalpy_kj_per_mol": 369}
{"bond": "C-C", "radicals_formed": "CCC[CH]Cl + [CH3] (methyl radical)", "bond_dissociation_enthalpy_kj_per_mol": 371}
{"bond": "C-Cl", "radicals_formed": "C[CH]CCC + [Cl] (chlorine atom)", "bond_dissociation_enthalpy_kj_per_mol": 359}
{"bond": "C-H", "radicals_formed": "[CH2]CCC(C)Cl + [H] (hydrogen atom)", "bond_dissociation_enthalpy_kj_per_mol": 424}
{"bond": "C-H", "radicals_formed": "C[CH]CC(C)Cl + [H] (hydrogen atom)", "bond_dissociation_enthalpy_kj_per_mol": 414}
{"bond": "C-H", "radicals_formed": "CC[CH]C(C)Cl + [H] (hydrogen atom)", "bond_dissociation_enthalpy_kj_per_mol": 410}
{"bond": "C-H", "radicals_formed": "CCC[C](C)Cl + [H] (hydrogen atom)", "bond_dissociation_enthalpy_kj_per_mol": 403}
{"bond": "C-H", "radicals_formed": "[CH2]C(Cl)CCC + [H] (hydrogen atom)", "bond_dissociation_enthalpy_kj_per_mol": 425}

### CC(=O)OC=CC(C=O)C1CO1

{"bond": "C-C", "radicals_formed": "[CH3] (methyl radical) + O=[C]OC=CC(C=O)C1CO1", "bond_dissociation_enthalpy_kj_per_mol": 396}
{"bond": "C-O", "radicals_formed": "C[C]=O (acetyl radical) + [O]C=CC(C=O)C1CO1", "bond_dissociation_enthalpy_kj_per_mol": 310}
{"bond": "C-O", "radicals_formed": "CC([O])=O + [CH]=CC(C=O)C1CO1", "bond_dissociation_enthalpy_kj_per_mol": 423}
{"bond": "C-C", "radicals_formed": "[CH]=COC(C)=O + O=C[CH]C1CO1", "bond_dissociation_enthalpy_kj_per_mol": 386}
{"bond": "C-C", "radicals_formed": "CC(=O)OC=C[CH]C1CO1 + [CH]=O (formyl radical)", "bond_dissociation_enthalpy_kj_per_mol": 278}
{"bond": "C-C", "radicals_formed": "CC(=O)OC=C[CH]C=O + [CH]1CO1", "bond_dissociation_enthalpy_kj_per_mol": 307}
{"bond": "C-H", "radicals_formed": "[CH2]C(=O)OC=CC(C=O)C1CO1 + [H] (hydrogen atom)", "bond_dissociation_enthalpy_kj_per_mol": 412}
{"bond": "C-H", "radicals_formed": "CC(=O)O[C]=CC(C=O)C1CO1 + [H] (hydrogen atom)", "bond_dissociation_enthalpy_kj_per_mol": 474}
{"bond": "C-H", "radicals_formed": "CC(=O)OC=[C]C(C=O)C1CO1 + [H] (hydrogen atom)", "bond_dissociation_enthalpy_kj_per_mol": 474}
{"bond": "C-H", "radicals_formed": "CC(=O)OC=C[C](C=O)C1CO1 + [H] (hydrogen atom)", "bond_dissociation_enthalpy_kj_per_mol": 325}
{"bond": "C-H", "radicals_formed": "CC(=O)OC=CC([C]=O)C1CO1 + [H] (hydrogen atom)", "bond_dissociation_enthalpy_kj_per_mol": 379}
{"bond": "C-H", "radicals_formed": "CC(=O)OC=CC(C=O)[C]1CO1 + [H] (hydrogen atom)", "bond_dissociation_enthalpy_kj_per_mol": 435}
{"bond": "C-H", "radicals_formed": "CC(=O)OC=CC(C=O)C1[CH]O1 + [H] (hydrogen atom)", "bond_dissociation_enthalpy_kj_per_mol": 439}

### NCCNC(=O)C(N)O

{"bond": "C-N", "radicals_formed": "[NH2] (amino radical) + [CH2]CNC(=O)C(N)O", "bond_dissociation_enthalpy_kj_per_mol": 366}
{"bond": "C-C", "radicals_formed": "[CH2]N + [CH2]NC(=O)C(N)O", "bond_dissociation_enthalpy_kj_per_mol": 323}
{"bond": "C-N", "radicals_formed": "[CH2]CN + [NH]C(=O)C(N)O", "bond_dissociation_enthalpy_kj_per_mol": 426}
{"bond": "C-N", "radicals_formed": "[NH]CCN + NC(O)[C]=O", "bond_dissociation_enthalpy_kj_per_mol": 434}
{"bond": "C-C", "radicals_formed": "NCCN[C]=O + N[CH]O", "bond_dissociation_enthalpy_kj_per_mol": 364}
{"bond": "C-N", "radicals_formed": "NCCNC(=O)[CH]O + [NH2] (amino radical)", "bond_dissociation_enthalpy_kj_per_mol": 333}
{"bond": "C-O", "radicals_formed": "N[CH]C(=O)NCCN + [OH] (hydroxyl radical)", "bond_dissociation_enthalpy_kj_per_mol": 361}
{"bond": "N-H", "radicals_formed": "[NH]CCNC(=O)C(N)O + [H] (hydrogen atom)", "bond_dissociation_enthalpy_kj_per_mol": 418}
{"bond": "C-H", "radicals_formed": "N[CH]CNC(=O)C(N)O + [H] (hydrogen atom)", "bond_dissociation_enthalpy_kj_per_mol": 381}
{"bond": "C-H", "radicals_formed": "NC[CH]NC(=O)C(N)O + [H] (hydrogen atom)", "bond_dissociation_enthalpy_kj_per_mol": 386}
{"bond": "N-H", "radicals_formed": "NCC[N]C(=O)C(N)O + [H] (hydrogen atom)", "bond_dissociation_enthalpy_kj_per_mol": 470}
{"bond": "C-H", "radicals_formed": "NCCNC(=O)[C](N)O + [H] (hydrogen atom)", "bond_dissociation_enthalpy_kj_per_mol": 354}
{"bond": "N-H", "radicals_formed": "[NH]C(O)C(=O)NCCN + [H] (hydrogen atom)", "bond_dissociation_enthalpy_kj_per_mol": 426}
{"bond": "O-H", "radicals_formed": "NCCNC(=O)C(N)[O] + [H] (hydrogen atom)", "bond_dissociation_enthalpy_kj_per_mol": 449}

### CC(C)(C)c1ccc(F)s1

{"bond": "C-C", "radicals_formed": "[CH3] (methyl radical) + C[C](C)c1ccc(F)s1", "bond_dissociation_enthalpy_kj_per_mol": 305}
{"bond": "C-C", "radicals_formed": "C[C](C)C (tert-butyl radical) + Fc1cc[c]s1", "bond_dissociation_enthalpy_kj_per_mol": 441}
{"bond": "C-F", "radicals_formed": "CC(C)(C)c1cc[c]s1 + [F] (fluorine atom)", "bond_dissociation_enthalpy_kj_per_mol": 519}
{"bond": "C-H", "radicals_formed": "[CH2]C(C)(C)c1ccc(F)s1 + [H] (hydrogen atom)", "bond_dissociation_enthalpy_kj_per_mol": 429}
{"bond": "C-H", "radicals_formed": "CC(C)(C)c1[c]cc(F)s1 + [H] (hydrogen atom)", "bond_dissociation_enthalpy_kj_per_mol": 480}
{"bond": "C-H", "radicals_formed": "CC(C)(C)c1c[c]c(F)s1 + [H] (hydrogen atom)", "bond_dissociation_enthalpy_kj_per_mol": 491}

### C=CCC(O)(C#N)SC

{"bond": "C-C", "radicals_formed": "[CH]=C (vinyl radical) + [CH2]C(O)(C#N)SC", "bond_dissociation_enthalpy_kj_per_mol": 426}
{"bond": "C-C", "radicals_formed": "[CH2]C=C (allyl radical) + CS[C](O)C#N", "bond_dissociation_enthalpy_kj_per_mol": 259}
{"bond": "C-O", "radicals_formed": "C=CC[C](C#N)SC + [OH] (hydroxyl radical)", "bond_dissociation_enthalpy_kj_per_mol": 328}
{"bond": "C-C", "radicals_formed": "C=CC[C](O)SC + [C]#N", "bond_dissociation_enthalpy_kj_per_mol": 450}
{"bond": "C-S", "radicals_formed": "C=CC[C](O)C#N + C[S]", "bond_dissociation_enthalpy_kj_per_mol": 251}
{"bond": "C-S", "radicals_formed": "C=CCC(O)([S])C#N + [CH3] (methyl radical)", "bond_dissociation_enthalpy_kj_per_mol": 319}
{"bond": "C-H", "radicals_formed": "[CH]=CCC(O)(C#N)SC + [H] (hydrogen atom)", "bond_dissociation_enthalpy_kj_per_mol": 462}
{"bond": "C-H", "radicals_formed": "C=[C]CC(O)(C#N)SC + [H] (hydrogen atom)", "bond_dissociation_enthalpy_kj_per_mol": 450}
{"bond": "C-H", "radicals_formed": "C=C[CH]C(O)(C#N)SC + [H] (hydrogen atom)", "bond_dissociation_enthalpy_kj_per_mol": 368}
{"bond": "O-H", "radicals_formed": "C=CCC([O])(C#N)SC + [H] (hydrogen atom)", "bond_dissociation_enthalpy_kj_per_mol": 425}
{"bond": "C-H", "radicals_formed": "[CH2]SC(O)(C#N)CC=C + [H] (hydrogen atom)", "bond_dissociation_enthalpy_kj_per_mol": 400}

### CC(=O)c1cccc(C(=O)OCC(=O)O)c1

{"bond": "C-C", "radicals_formed": "[CH3] (methyl radical) + O=[C]c1cccc(C(=O)OCC(=O)O)c1", "bond_dissociation_enthalpy_kj_per_mol": 359}
{"bond": "C-C", "radicals_formed": "C[C]=O (acetyl radical) + O=C(O)COC(=O)c1c[c]ccc1", "bond_dissociation_enthalpy_kj_per_mol": 411}
{"bond": "C-C", "radicals_formed": "CC(=O)c1c[c]ccc1 + O=[C]OCC(=O)O", "bond_dissociation_enthalpy_kj_per_mol": 458}
{"bond": "C-O", "radicals_formed": "CC(=O)c1cccc([C]=O)c1 + [O]CC(=O)O", "bond_dissociation_enthalpy_kj_per_mol": 425}
{"bond": "C-O", "radicals_formed": "CC(=O)c1cccc(C([O])=O)c1 + [CH2]C(=O)O", "bond_dissociation_enthalpy_kj_per_mol": 348}
{"bond": "C-C", "radicals_formed": "[CH2]OC(=O)c1cccc(C(C)=O)c1 + O=[C]O", "bond_dissociation_enthalpy_kj_per_mol": 374}
{"bond": "C-O", "radicals_formed": "CC(=O)c1cccc(C(=O)OC[C]=O)c1 + [OH] (hydroxyl radical)", "bond_dissociation_enthalpy_kj_per_mol": 457}
{"bond": "C-H", "radicals_formed": "[CH2]C(=O)c1cccc(C(=O)OCC(=O)O)c1 + [H] (hydrogen atom)", "bond_dissociation_enthalpy_kj_per_mol": 405}
{"bond": "C-H", "radicals_formed": "CC(=O)c1[c]ccc(C(=O)OCC(=O)O)c1 + [H] (hydrogen atom)", "bond_dissociation_enthalpy_kj_per_mol": 471}
{"bond": "C-H", "radicals_formed": "CC(=O)c1c[c]cc(C(=O)OCC(=O)O)c1 + [H] (hydrogen atom)", "bond_dissociation_enthalpy_kj_per_mol": 473}
{"bond": "C-H", "radicals_formed": "CC(=O)c1cc[c]c(C(=O)OCC(=O)O)c1 + [H] (hydrogen atom)", "bond_dissociation_enthalpy_kj_per_mol": 477}
{"bond": "C-H", "radicals_formed": "CC(=O)c1cccc(C(=O)O[CH]C(=O)O)c1 + [H] (hydrogen atom)", "bond_dissociation_enthalpy_kj_per_mol": 386}
{"bond": "O-H", "radicals_formed": "CC(=O)c1cccc(C(=O)OCC([O])=O)c1 + [H] (hydrogen atom)", "bond_dissociation_enthalpy_kj_per_mol": 466}
{"bond": "C-H", "radicals_formed": "CC(=O)c1[c]c(C(=O)OCC(=O)O)ccc1 + [H] (hydrogen atom)", "bond_dissociation_enthalpy_kj_per_mol": 473}

### C=Cc1ccncc1F

{"bond": "C-C", "radicals_formed": "[CH]=C (vinyl radical) + Fc1[c]ccnc1", "bond_dissociation_enthalpy_kj_per_mol": 493}
{"bond": "C-F", "radicals_formed": "C=Cc1[c]cncc1 + [F] (fluorine atom)", "bond_dissociation_enthalpy_kj_per_mol": 522}
{"bond": "C-H", "radicals_formed": "[CH]=Cc1ccncc1F + [H] (hydrogen atom)", "bond_dissociation_enthalpy_kj_per_mol": 465}
{"bond": "C-H", "radicals_formed": "C=[C]c1ccncc1F + [H] (hydrogen atom)", "bond_dissociation_enthalpy_kj_per_mol": 436}
{"bond": "C-H", "radicals_formed": "C=Cc1[c]cncc1F + [H] (hydrogen atom)", "bond_dissociation_enthalpy_kj_per_mol": 471}
{"bond": "C-H", "radicals_formed": "C=Cc1c[c]ncc1F + [H] (hydrogen atom)", "bond_dissociation_enthalpy_kj_per_mol": 455}
{"bond": "C-H", "radicals_formed": "C=Cc1ccn[c]c1F + [H] (hydrogen atom)", "bond_dissociation_enthalpy_kj_per_mol": 453}

### O=CC=Cc1cccs1

{"bond": "C-C", "radicals_formed": "[CH]=O (formyl radical) + [CH]=Cc1cccs1", "bond_dissociation_enthalpy_kj_per_mol": 415}
{"bond": "C-C", "radicals_formed": "[CH]=CC=O + [c]1cccs1", "bond_dissociation_enthalpy_kj_per_mol": 522}
{"bond": "C-H", "radicals_formed": "O=[C]C=Cc1cccs1 + [H] (hydrogen atom)", "bond_dissociation_enthalpy_kj_per_mol": 378}
{"bond": "C-H", "radicals_formed": "O=C[C]=Cc1cccs1 + [H] (hydrogen atom)", "bond_dissociation_enthalpy_kj_per_mol": 474}
{"bond": "C-H", "radicals_formed": "O=CC=[C]c1cccs1 + [H] (hydrogen atom)", "bond_dissociation_enthalpy_kj_per_mol": 435}
{"bond": "C-H", "radicals_formed": "O=CC=Cc1[c]ccs1 + [H] (hydrogen atom)", "bond_dissociation_enthalpy_kj_per_mol": 485}
{"bond": "C-H", "radicals_formed": "O=CC=Cc1c[c]cs1 + [H] (hydrogen atom)", "bond_dissociation_enthalpy_kj_per_mol": 485}
{"bond": "C-H", "radicals_formed": "O=CC=Cc1cc[c]s1 + [H] (hydrogen atom)", "bond_dissociation_enthalpy_kj_per_mol": 493}